**Computed bonds broken and formed (isolated molecules, 298.15 K, bond dissociation enthalpies in kJ/mol, machine-learned potential, ±2 kJ/mol)**

CCCCC(C)C(=O)O + C -> CCC(C)C(=O)O + CCC
Broken: C-C in CCCCC(C)C(=O)O 375, C-H in C 438
Formed: C-C in CCC(C)C(=O)O 378, C-H in CCC 424
ΔH = 813 - 802 = 11 kJ/mol

CCCCC(C)CC + BrBr -> Br + CCCCC(C)CCBr
Broken: H-C in CCCCC(C)CC 422, Br-Br in BrBr 192
Formed: H-Br in Br 365, C-Br in CCCCC(C)CCBr 298
ΔH = 614 - 663 = -49 kJ/mol